## Computed reaction enthalpies from bond strengths (isolated molecules, 298.15 K, bond dissociation enthalpies in kJ/mol, ±3 kJ/mol)

CCCC(=O)Nc1cccc(C(C)=O)c1 + BrBr (bromine) → Br (hydrogen bromide) + CC(=O)c1cccc(NC(=O)CC(C)Br)c1
Broken: H-C in CCCC(=O)Nc1cccc(C(C)=O)c1 411.1, Br-Br in BrBr (bromine) 192.5
Formed: H-Br in Br (hydrogen bromide) 364.7, C-Br in CC(=O)c1cccc(NC(=O)CC(C)Br)c1 293.5
ΔH = 603.6 - 658.2 = -54.6 kJ/mol

CCCC(=O)Nc1cccc(C=O)c1 + ClCl (chlorine) → O=Cc1cccc(NC(=O)CCCCl)c1 + Cl (hydrogen chloride)
Broken: C-H in CCCC(=O)Nc1cccc(C=O)c1 425.9, Cl-Cl in ClCl (chlorine) 242.0
Formed: C-Cl in O=Cc1cccc(NC(=O)CCCCl)c1 360.6, H-Cl in Cl (hydrogen chloride) 431.1
ΔH = 667.9 - 791.7 = -123.8 kJ/mol

CCCC(=O)Nc1cccc(CN)c1 + BrBr (bromine) → CC(Br)CC(=O)Nc1cccc(CN)c1 + Br (hydrogen bromide)
Broken: C-H in CCCC(=O)Nc1cccc(CN)c1 411.3, Br-Br in BrBr (bromine) 192.5
Formed: C-Br in CC(Br)CC(=O)Nc1cccc(CN)c1 294.6, H-Br in Br (hydrogen bromide) 364.7
ΔH = 603.8 - 659.3 = -55.5 kJ/mol

CCCC(=O)Nc1cccc(Cl)c1 + O (water) → CCCO (1-propanol) + O=CNc1cccc(Cl)c1
Broken: C-C in CCCC(=O)Nc1cccc(Cl)c1 368.2, O-H in O (water) 496.4
Formed: C-O in CCCO (1-propanol) 393.4, C-H in O=CNc1cccc(Cl)c1 393.7
ΔH = 864.6 - 787.1 = 77.5 kJ/mol

CCCC(=O)Nc1cccc(N)c1 + F (hydrogen fluoride) → Nc1cccc(F)c1 + CCCC(N)=O
Broken: C-N in CCCC(=O)Nc1cccc(N)c1 462.7, F-H in F (hydrogen fluoride) 570.3
Formed: C-F in Nc1cccc(F)c1 530.1, N-H in CCCC(N)=O 468.3
ΔH = 1033.0 - 998.4 = 34.6 kJ/mol